Electron affinities of radicals, computed (gas phase, 298.15 K, machine-learned potential, ±0.5 kcal/mol)

| radical | anion | electron affinity (kcal/mol) |
| --- | --- | --- |
| O=C1[CH]CC(CO)CC1Cc1ccccc1 | O=C1[CH-]CC(CO)CC1Cc1ccccc1 | 44.6 |
| [O]CC1CCC(=O)C(Cc2ccccc2)C1 | O=C1CCC(C[O-])CC1Cc1ccccc1 | 56.8 |
| O=C1CCC(CO)C[C]1Cc1ccccc1 | O=C1CCC(CO)C[C-]1Cc1ccccc1 | 44.2 |
| O=C1[CH]CC(CO)CC1Cl | O=C1[CH-]CC(CO)CC1Cl | 48.1 |
| [O]CC1CCC(=O)C(Cl)C1 | O=C1CCC(C[O-])CC1Cl | 59.5 |
| O=C1CCC(CO)C[C]1Cl | O=C1CCC(CO)C[C-]1Cl | 46.5 |
| O=C1[CH]CC(CO)CC1O | O=C1[CH-]CC(CO)CC1O | 49.4 |
| [O]CC1CCC(=O)C(O)C1 | O=C1CCC(C[O-])CC1O | 56.5 |
| O=C1CCC(CO)C[C]1O | O=C1CCC(CO)C[C-]1O | 32.6 |
| [O]C1CC(CO)CCC1=O | O=C1CCC(CO)CC1[O-] | 57.7 |
| [O]CC1CCC(=O)C(S)C1 | O=C1CCC(C[O-])CC1S | 58.8 |
| O=C1CCC(CO)C[C]1S | O=C1CCC(CO)C[C-]1S | 41.1 |
| O=C1CCC(CO)CC1[S] | O=C1CCC(CO)CC1[S-] | 62.4 |